# Reaction enthalpies from bond strengths (computed, gas phase, 298.15 K, bond dissociation enthalpies in kJ/mol, machine-learned potential, ±3 kJ/mol)

CC(=O)NCNC(=O)c1cccc([N+](=O)[O-])c1 + N (ammonia) -> CC(=O)NCNN + O=Cc1cccc([N+](=O)[O-])c1: ΔH 210 kJ/mol
  broken: N-C in CC(=O)NCNC(=O)c1cccc([N+](=O)[O-])c1 420, N-H in N (ammonia) 449
  formed: N-N in CC(=O)NCNN 276, C-H in O=Cc1cccc([N+](=O)[O-])c1 383